Deprotonation enthalpies, calculated (isolated molecules, 298.15 K, ±2 kJ/mol):

O=C(CF)Nc1cccc(Cl)c1:

ion formed	atom	deprotonation enthalpy (kJ/mol)
O=C(CF)[N-]c1cccc(Cl)c1	N	1423
O=C([CH-]F)Nc1cccc(Cl)c1	C	1518

O=C(CF)Nc1cccc(O)c1:

ion formed	atom	deprotonation enthalpy (kJ/mol)
O=C(CF)[N-]c1cccc(O)c1	N	1438
O=C(CF)Nc1cccc([O-])c1	O	1439
O=C([CH-]F)Nc1cccc(O)c1	C	1527

O=C(CO)Nc1cccc(Br)c1:

ion formed	atom	deprotonation enthalpy (kJ/mol)
O=C(CO)[N-]c1cccc(Br)c1	N	1398
O=C([CH-]O)Nc1cccc(Br)c1	C	1513

O=C(CO)Nc1cccc(C(=O)O)c1:

ion formed	atom	deprotonation enthalpy (kJ/mol)
O=C(CO)Nc1cccc(C(=O)[O-])c1	O	1396
O=C(CO)[N-]c1cccc(C(=O)O)c1	N	1399
O=C([CH-]O)Nc1cccc(C(=O)O)c1	C	1510

O=C(CO)Nc1cccc(C2CC2)c1:

ion formed	atom	deprotonation enthalpy (kJ/mol)
O=C(CO)[N-]c1cccc(C2CC2)c1	N	1421
O=C(C[O-])Nc1cccc(C2CC2)c1	O	1470
O=C([CH-]O)Nc1cccc(C2CC2)c1	C	1528

O=C(CO)Nc1cccc(Cc2ccccc2)c1:

ion formed	atom	deprotonation enthalpy (kJ/mol)
O=C(CO)[N-]c1cccc(Cc2ccccc2)c1	N	1415
O=C([CH-]O)Nc1cccc(Cc2ccccc2)c1	C	1526

O=C(CO)Nc1cccc(F)c1:

ion formed	atom	deprotonation enthalpy (kJ/mol)
O=C(CO)[N-]c1cccc(F)c1	N	1404
O=C([CH-]O)Nc1cccc(F)c1	C	1516

O=C(CO)Nc1cccc([N+](=O)[O-])c1:

ion formed	atom	deprotonation enthalpy (kJ/mol)
O=C(CO)[N-]c1cccc([N+](=O)[O-])c1	N	1379
O=C([CH-]O)Nc1cccc([N+](=O)[O-])c1	C	1491

O=C(CO)Nc1ccccc1:

ion formed	atom	deprotonation enthalpy (kJ/mol)
O=C(CO)[N-]c1ccccc1	N	1421
O=C(C[O-])Nc1ccccc1	O	1468
O=C([CH-]O)Nc1ccccc1	C	1530

O=C(CS)Nc1cccc(-c2ccccc2)c1:

ion formed	atom	deprotonation enthalpy (kJ/mol)
O=C(C[S-])Nc1cccc(-c2ccccc2)c1	S	1395
O=C(CS)[N-]c1cccc(-c2ccccc2)c1	N	1422
O=C([CH-]S)Nc1cccc(-c2ccccc2)c1	C	1474

O=C(CS)Nc1cccc(C(F)(F)F)c1:

ion formed	atom	deprotonation enthalpy (kJ/mol)
O=C(C[S-])Nc1cccc(C(F)(F)F)c1	S	1381
O=C(CS)[N-]c1cccc(C(F)(F)F)c1	N	1403
O=C([CH-]S)Nc1cccc(C(F)(F)F)c1	C	1457

O=C(CS)Nc1cccc(CO)c1:

ion formed	atom	deprotonation enthalpy (kJ/mol)
O=C(C[S-])Nc1cccc(CO)c1	S	1392
O=C(CS)[N-]c1cccc(CO)c1	N	1419
O=C([CH-]S)Nc1cccc(CO)c1	C	1471
O=C(CS)Nc1cccc(C[O-])c1	O	1524